Calculated conformers (gas phase, atoms numbered as in the SMILES, hydrogens last, ±0.4 kJ/mol)

CC(C)(C)c1cc(O)c(Br)o1:

conformer  shape                                ΔE (kJ/mol)
1          C1-C2-C5-C6 120°; C6-C7-O8-H22 180°  0.00
2          C1-C2-C5-C6 0°; C6-C7-O8-H22 0°      8.98
3          C1-C2-C5-C6 -179°; C6-C7-O8-H22 -1°  17.31

CC(C)(/C=N/O)OC(=O)n1nnc([N+](=O)[O-])c1SCF:

conformer  shape                                                                                         ΔE (kJ/mol)
1          C1-C2-C4-N5 20°; C4-N5-O6-H28 178°; C1-C2-O7-C8 65°; C2-O7-C8-O9 7°; O7-C8-N10-N11 35°        0.00
2          C1-C2-C4-N5 -104°; C4-N5-O6-H28 178°; C1-C2-O7-C8 -170°; C2-O7-C8-O9 -9°; O7-C8-N10-N11 143°  4.23
3          C1-C2-C4-N5 6°; C4-N5-O6-H28 -180°; C1-C2-O7-C8 180°; C2-O7-C8-O9 6°; O7-C8-N10-N11 21°       5.36
4          C1-C2-C4-N5 12°; C4-N5-O6-H28 179°; C1-C2-O7-C8 -68°; C2-O7-C8-O9 11°; O7-C8-N10-N11 -148°    5.39
5          C1-C2-C4-N5 139°; C4-N5-O6-H28 178°; C1-C2-O7-C8 -62°; C2-O7-C8-O9 3°; O7-C8-N10-N11 -13°     8.38

CC(C)(/C=N\O)OC(=O)n1nnc([N+](=O)[O-])c1SCF:

conformer  shape                                                                                        ΔE (kJ/mol)
1          C1-C2-C4-N5 71°; C4-N5-O6-H28 180°; C1-C2-O7-C8 -164°; C2-O7-C8-O9 -9°; O7-C8-N10-N11 -32°   0.00
2          C1-C2-C4-N5 -64°; C4-N5-O6-H28 180°; C1-C2-O7-C8 66°; C2-O7-C8-O9 -5°; O7-C8-N10-N11 -34°    1.78
3          C1-C2-C4-N5 71°; C4-N5-O6-H28 180°; C1-C2-O7-C8 -165°; C2-O7-C8-O9 -7°; O7-C8-N10-N11 156°   3.18
4          C1-C2-C4-N5 59°; C4-N5-O6-H28 180°; C1-C2-O7-C8 63°; C2-O7-C8-O9 8°; O7-C8-N10-N11 26°       4.51
5          C1-C2-C4-N5 -64°; C4-N5-O6-H28 -180°; C1-C2-O7-C8 68°; C2-O7-C8-O9 -11°; O7-C8-N10-N11 149°  5.54

O=C(CCc1ccccc1)NCc1ccncc1:

conformer  shape                                                                                         ΔE (kJ/mol)
1          O1-C2-C3-C4 52°; C2-C3-C4-C5 61°; C3-C4-C5-C6 -104°; O1-C2-N11-C12 -5°; C2-N11-C12-C13 -115°  0.00
2          O1-C2-C3-C4 -61°; C2-C3-C4-C5 -63°; C3-C4-C5-C6 92°; O1-C2-N11-C12 1°; C2-N11-C12-C13 -93°    7.72
3          O1-C2-C3-C4 48°; C2-C3-C4-C5 66°; C3-C4-C5-C6 88°; O1-C2-N11-C12 2°; C2-N11-C12-C13 91°       8.10
4          O1-C2-C3-C4 77°; C2-C3-C4-C5 57°; C3-C4-C5-C6 79°; O1-C2-N11-C12 -12°; C2-N11-C12-C13 177°    8.45
5          O1-C2-C3-C4 83°; C2-C3-C4-C5 58°; C3-C4-C5-C6 74°; O1-C2-N11-C12 -13°; C2-N11-C12-C13 -167°   9.74

CC(=O)N1[C@@H](F)S[C@@](N)(C(F)F)Cc2c[nH]nc2[C@@H]1C:

conformer  shape                                                     ΔE (kJ/mol)
1          C1-C2-N4-C5 -5°; S7-C8-N9-H25 -74°; S7-C8-C10-F11 64°     0.00
2          C1-C2-N4-C5 -6°; S7-C8-N9-H25 64°; S7-C8-C10-F11 -57°     5.48
3          C1-C2-N4-C5 -8°; S7-C8-N9-H25 68°; S7-C8-C10-F11 64°      12.08
4          C1-C2-N4-C5 -177°; S7-C8-N9-H25 -63°; S7-C8-C10-F11 176°  12.82
5          C1-C2-N4-C5 174°; S7-C8-N9-H25 -61°; S7-C8-C10-F11 62°    15.87

CC(=O)N1[C@H](C)c2n[nH]cc2C[C@@](N)(C(F)F)S[C@@H]1F:

conformer  shape                                                        ΔE (kJ/mol)
1          C1-C2-N4-C5 173°; C12-C13-N14-H32 -58°; C12-C13-C15-F16 65°  0.00
2          C1-C2-N4-C5 1°; C12-C13-N14-H32 -60°; C12-C13-C15-F16 66°    2.69
3          C1-C2-N4-C5 7°; C12-C13-N14-H32 176°; C12-C13-C15-F16 -174°  13.23
4          C1-C2-N4-C5 6°; C12-C13-N14-H32 74°; C12-C13-C15-F16 -59°    18.08
5          C1-C2-N4-C5 14°; C12-C13-N14-H32 -63°; C12-C13-C15-F16 -52°  27.62